A distorted molecule: computed positions (Å), displacements from the relaxed shape (Å), forces (eV/Å, ±0.009) and work on the way back, half of force times distance (eV); atoms in the order of the SMILES, hydrogens last

Fc1cc([C@@H]2CO2)n[nH]1:

atom x y z dx dy dz Fx Fy Fz work
F1 -1.448 -0.225 -2.952 0.162 -0.060 0.062 -4.115 1.241 -6.602 0.575
C2 -0.962 -0.391 -1.861 -0.088 -0.052 0.071 4.739 2.108 5.288 0.076
C3 -0.578 0.584 -0.899 -0.043 0.060 0.030 2.398 -12.816 -2.157 0.468
C4 0.189 -0.376 -0.075 -0.084 -0.095 0.016 -1.264 12.744 3.211 0.527
C5 0.934 0.151 1.079 0.013 0.046 -0.094 1.401 -2.258 5.476 0.300
C6 0.289 0.799 2.298 0.058 -0.149 0.146 -6.995 2.382 -14.096 1.409
O7 1.191 1.501 1.456 -0.056 0.010 0.148 1.408 -0.433 -2.430 0.221
N8 0.350 -1.459 -0.495 -0.063 0.059 0.055 2.129 -11.342 -4.323 0.521
N9 -0.240 -1.536 -1.752 0.073 0.000 -0.061 0.242 5.612 4.535 0.129
H10 -0.924 1.424 -0.792 -0.127 -0.134 0.033 -3.206 8.718 1.358 0.358
H11 1.694 -0.601 1.610 0.013 -0.018 0.088 -1.136 1.503 -2.023 0.110
H12 0.586 0.878 3.117 0.089 0.007 -0.082 4.457 -0.315 12.977 0.335
H13 -0.651 1.451 2.078 0.122 0.166 0.145 0.761 -2.162 0.887 0.069
H14 -0.542 -2.210 -2.301 -0.183 0.152 -0.045 -0.819 -4.985 -2.098 0.257

Sum of the work: 5.355 eV. Energy above the relaxed shape: 5.103 eV